Computed conformers (gas phase, atoms numbered as in the SMILES, hydrogens last, from a machine-learned potential, ±0.4 kJ/mol):

OCCO[C@@H](c1cncc2cn(C(F)F)cc12)[C@@H]1CCCO1:

conformer: shape | relative energy (kJ/mol)
- 1: H23-O1-C2-C3 49°; O1-C2-C3-O4 -61°; C2-C3-O4-C5 173°; C3-O4-C5-C6 72°; O4-C5-C6-C7 -153° | 0.00
- 2: H23-O1-C2-C3 -56°; O1-C2-C3-O4 61°; C2-C3-O4-C5 -180°; C3-O4-C5-C6 76°; O4-C5-C6-C7 18° | 1.47
- 3: H23-O1-C2-C3 -46°; O1-C2-C3-O4 59°; C2-C3-O4-C5 -168°; C3-O4-C5-C6 149°; O4-C5-C6-C7 -137°; hydrogen bond O1-H···O4 2.25 Å | 3.03
- 4: H23-O1-C2-C3 55°; O1-C2-C3-O4 -62°; C2-C3-O4-C5 167°; C3-O4-C5-C6 145°; O4-C5-C6-C7 16° | 6.69
- 5: H23-O1-C2-C3 -176°; O1-C2-C3-O4 68°; C2-C3-O4-C5 178°; C3-O4-C5-C6 67°; O4-C5-C6-C7 -143° | 6.71

OCCO[C@@]1(Oc2ncn[nH]2)Cc2ncnnc2SC[C@H]1CO:

- 1: H24-O1-C2-C3 -66°; O1-C2-C3-O4 63°; C2-C3-O4-C5 178°; C3-O4-C5-O6 -59°; O4-C5-O6-C7 -34°; hydrogen bond O23-H···N8 2.02 Å | 0.00
- 2: H24-O1-C2-C3 76°; O1-C2-C3-O4 -52°; C2-C3-O4-C5 -96°; C3-O4-C5-O6 54°; O4-C5-O6-C7 70°; hydrogen bond O1-H···N8 2.04 Å; hydrogen bond O23-H···O4 2.14 Å | 2.39
- 3: H24-O1-C2-C3 -61°; O1-C2-C3-O4 48°; C2-C3-O4-C5 99°; C3-O4-C5-O6 -50°; O4-C5-O6-C7 -179°; hydrogen bond O1-H···O23 2.05 Å | 5.55
- 4: H24-O1-C2-C3 79°; O1-C2-C3-O4 59°; C2-C3-O4-C5 -143°; C3-O4-C5-O6 -52°; O4-C5-O6-C7 -64° | 6.60
- 5: H24-O1-C2-C3 170°; O1-C2-C3-O4 -61°; C2-C3-O4-C5 -160°; C3-O4-C5-O6 -59°; O4-C5-O6-C7 178°; hydrogen bond O23-H···O4 2.12 Å | 10.47

OCCOC1CCC1:

- 1: H9-O1-C2-C3 -52°; O1-C2-C3-O4 61°; C2-C3-O4-C5 -175°; C3-O4-C5-C6 73° | 0.00
- 2: H9-O1-C2-C3 -42°; O1-C2-C3-O4 55°; C2-C3-O4-C5 84°; C3-O4-C5-C6 75°; hydrogen bond O1-H···O4 2.27 Å | 5.52
- 3: H9-O1-C2-C3 -179°; O1-C2-C3-O4 180°; C2-C3-O4-C5 179°; C3-O4-C5-C6 -178° | 11.10
- 4: H9-O1-C2-C3 -70°; O1-C2-C3-O4 178°; C2-C3-O4-C5 176°; C3-O4-C5-C6 -179° | 11.38
- 5: H9-O1-C2-C3 167°; O1-C2-C3-O4 -74°; C2-C3-O4-C5 171°; C3-O4-C5-C6 -175° | 12.71

OCCO[C@@H]1CCC[C@@H]2CCC[C@H]21:

- 1: H14-O1-C2-C3 50°; O1-C2-C3-O4 -61°; C2-C3-O4-C5 179°; C3-O4-C5-C6 -77°; O4 on C5 equatorial; C10 on C9 equatorial; C12 on C13 equatorial | 0.00
- 2: H14-O1-C2-C3 50°; O1-C2-C3-O4 -60°; C2-C3-O4-C5 162°; C3-O4-C5-C6 -155°; O4 on C5 equatorial; C10 on C9 equatorial; C12 on C13 equatorial | 1.69
- 3: H14-O1-C2-C3 -51°; O1-C2-C3-O4 61°; C2-C3-O4-C5 -170°; C3-O4-C5-C6 -144°; O4 on C5 equatorial; C10 on C9 equatorial; C12 on C13 equatorial | 1.85
- 4: H14-O1-C2-C3 45°; O1-C2-C3-O4 -55°; C2-C3-O4-C5 -87°; C3-O4-C5-C6 -86°; O4 on C5 equatorial; C10 on C9 equatorial; C12 on C13 equatorial; hydrogen bond O1-H···O4 2.27 Å | 2.48
- 5: H14-O1-C2-C3 -50°; O1-C2-C3-O4 61°; C2-C3-O4-C5 -170°; C3-O4-C5-C6 72°; O4 on C5 equatorial; C10 on C9 equatorial; C12 on C13 equatorial | 5.77